## Reaction enthalpies from bond strengths (computed, isolated molecules, 298.15 K, bond dissociation enthalpies in kcal/mol, ±0.5 kcal/mol)

CSC1C=C(C2CC2)C1 + S (hydrogen sulfide) → SC1CC1 (mercaptocyclopropane) + CSC1C=CC1: ΔH 9.5 kcal/mol
  broken: C-C in CSC1C=C(C2CC2)C1 113.9, S-H in S (hydrogen sulfide) 90.9
  formed: C-S in SC1CC1 (mercaptocyclopropane) 83.5, C-H in CSC1C=CC1 111.8

FC(F)C1C=CC1 + ClCl (chlorine) → Cl (hydrogen chloride) + FC(F)C1(Cl)C=CC1: ΔH -28.6 kcal/mol
  broken: H-C in FC(F)C1C=CC1 92.6, Cl-Cl in ClCl (chlorine) 57.8
  formed: H-Cl in Cl (hydrogen chloride) 103.0, C-Cl in FC(F)C1(Cl)C=CC1 76.0